**Electron affinities of radicals (computed, isolated molecules, 298.15 K, ±0.5 kcal/mol)**

radical: anion | electron affinity (kcal/mol)
COCCC(=O)[CH]C1CO1: COCCC(=O)[CH-]C1CO1 | 50.9
COC[CH]C(=O)CC1CO1: COC[CH-]C(=O)CC1CO1 | 52.9